Conformers of CC(C)(C)[C@@H]1CCC[C@@H]2OC[C@@H]2C1, calculated (isolated molecules, atoms numbered as in the SMILES, hydrogens last, machine-learned potential, ±0.4 kJ/mol)

conformer	shape	energy above the lowest (kJ/mol)
1	C1-C2-C5-C6 -50°	0.00
2	C1-C2-C5-C6 -49°	6.05
3	C1-C2-C5-C6 -59°	11.99
4	C1-C2-C5-C6 54°	19.97
5	C1-C2-C5-C6 54°	25.89